Geometry and vibrations, computed (isolated molecules, Å, at the energy minimum)

C1=C(Oc2ccccc2)[C@@H]([C@H]2CO2)CC1, C13H14O2

Harmonic vibrations (cm^-1): 17, 32, 71, 78, 109, 150, 235, 248, 273, 287, 387, 419, 428, 492, 510, 580, 608, 624, 678, 706, 717, 777, 795, 808, 839, 844, 856, 872, 904, 927, 954, 964, 982, 984, 1003, 1021, 1039, 1042, 1065, 1089, 1096, 1124, 1159, 1172, 1173, 1180, 1182, 1195, 1246, 1264, 1272, 1299, 1315, 1316, 1334, 1344, 1364, 1386, 1441, 1488, 1501, 1518, 1529, 1538, 1642, 1644, 1699, 3023, 3048, 3068, 3080, 3114, 3122, 3135, 3186, 3193, 3202, 3206, 3208, 3214, 3219
Zero-point energy: 633.1 kJ/mol
Entropy at 298.15 K (vibrations below 60 cm^-1 counted as 60): 473.1 J/(mol K)
Rotational constants (GHz): 1.433, 0.325, 0.303

29
C13H14O2
H 3.1239 0.0885 2.0863
C -2.0608 1.5943 -1.2955
C 1.1208 0.4235 -0.5146
H -3.4966 0.3192 -4.0897
C 0.2825 0.4355 0.5250
C -2.9891 0.3420 -3.1363
H 0.5692 1.1576 2.5249
H -3.0053 2.4845 -2.9999
H 2.6408 1.7183 1.6638
H -0.3232 -1.1465 2.7616
O -1.0816 0.4306 0.5490
C -1.9639 -0.8226 -1.2894
C -2.6155 -0.8469 -2.5175
H -2.8327 -1.7946 -2.9891
H 2.4746 -2.0052 1.7111
C -1.6956 0.4004 -0.6926
H 0.8273 0.4030 -1.5528
C 1.5920 -2.1020 2.3308
H 2.9965 -0.5941 -0.2341
H 1.1885 -3.1015 2.4278
C 2.5466 0.3823 -0.0345
H -1.6637 -1.7329 -0.7902
C 0.7164 -0.9496 2.5218
C 2.4296 0.6666 1.4797
H -1.8352 2.5277 -0.8003
O 1.6256 -1.3466 3.5483
C 0.9669 0.3867 1.8610
H 3.1748 1.1220 -0.5311
C -2.7128 1.5597 -2.5236

CC(=O)Nc1nccc(C=O)n1, C7H7N3O2

Harmonic vibrations (cm^-1): 38, 65, 107, 131, 179, 204, 229, 246, 310, 385, 440, 474, 559, 564, 618, 665, 709, 728, 810, 816, 852, 859, 988, 1011, 1019, 1020, 1046, 1066, 1105, 1221, 1283, 1320, 1348, 1365, 1395, 1418, 1460, 1483, 1497, 1542, 1623, 1629, 1768, 1771, 2993, 3072, 3149, 3179, 3185, 3237, 3601
Zero-point energy: 369.5 kJ/mol
Entropy at 298.15 K (vibrations below 60 cm^-1 counted as 60): 430.8 J/(mol K)
Rotational constants (GHz): 2.670, 0.482, 0.409

19
C7H7N3O2
H 0.8176 2.4373 2.3410
H -0.8944 2.6824 0.4857
N 1.0204 -0.5739 0.8665
H 0.4695 -2.2068 -0.7194
H -1.3030 0.3881 -2.7219
C 0.6004 1.6478 1.6398
C 0.0974 -0.3382 -0.0784
O 2.6080 0.9681 3.5855
C -0.9437 -1.6016 -2.0218
N -0.1046 -1.4038 -0.9266
C -1.8651 -0.5046 -2.4600
C 2.2863 0.1519 2.7579
H -2.4195 -0.8750 -3.3153
C 1.2559 0.4257 1.7100
C -0.3309 1.7690 0.6233
O -0.8877 -2.6755 -2.5805
N -0.5943 0.7881 -0.2426
H 2.7268 -0.8553 2.7117
H -2.5389 -0.2238 -1.6548

CC(=N)CCCO, C5H11NO

Harmonic vibrations (cm^-1): 47, 89, 140, 184, 252, 307, 386, 436, 508, 556, 574, 765, 798, 882, 910, 954, 1010, 1042, 1067, 1119, 1128, 1141, 1216, 1256, 1302, 1331, 1387, 1395, 1408, 1439, 1462, 1476, 1484, 1486, 1492, 1532, 1706, 3004, 3020, 3039, 3040, 3047, 3060, 3094, 3110, 3134, 3466, 3672
Zero-point energy: 420.8 kJ/mol
Entropy at 298.15 K (vibrations below 60 cm^-1 counted as 60): 372.0 J/(mol K)
Rotational constants (GHz): 4.678, 1.671, 1.423

18
C5H11NO
C 1.3669 -0.7247 -0.1089
H 1.0173 -1.5713 0.4836
C 1.2488 -1.0515 -1.5889
H 1.7243 -0.2610 -2.1749
H -2.3924 -0.7476 0.7211
C 0.6121 0.5313 0.3172
C -1.5215 1.5346 1.2695
H -2.5608 1.3214 1.5096
H 1.0889 0.9780 1.1936
O -0.0845 -1.1577 -2.0450
H 2.4277 -0.5937 0.1125
H -1.0031 1.8467 2.1762
C -0.8424 0.3397 0.6630
H 0.6676 1.2934 -0.4671
H -0.6405 -1.3557 -1.2787
N -1.4166 -0.7755 0.4342
H -1.4852 2.3733 0.5735
H 1.7933 -1.9796 -1.7902

C1CC[C@@H]2O[C@@H]3N[C@@H]3[C@@H]2NC1, C8H14N2O

Harmonic vibrations (cm^-1): 54, 143, 193, 266, 287, 306, 373, 421, 447, 490, 510, 569, 702, 736, 760, 813, 828, 838, 844, 874, 919, 943, 980, 1004, 1007, 1059, 1066, 1084, 1093, 1122, 1131, 1161, 1173, 1212, 1218, 1220, 1237, 1278, 1282, 1304, 1331, 1333, 1355, 1372, 1383, 1390, 1402, 1408, 1416, 1423, 1482, 1493, 1496, 1497, 1507, 2944, 2966, 3001, 3012, 3029, 3051, 3075, 3077, 3082, 3101, 3180, 3205, 3490, 3530
Zero-point energy: 586.1 kJ/mol
Entropy at 298.15 K (vibrations below 60 cm^-1 counted as 60): 386.9 J/(mol K)
Rotational constants (GHz): 2.181, 0.939, 0.739

25
C8H14N2O
C 2.5199 1.2780 -0.3862
H -2.7509 0.1449 -0.3798
H -3.0697 -1.3742 0.4468
O 1.5936 1.6407 0.5855
C 2.1762 -0.0265 -0.9708
H -0.5733 1.6843 2.0232
H -1.1750 -0.9010 2.0168
H 2.8963 -0.7450 -1.3341
C 0.9161 -0.5008 -0.2775
H -0.9720 1.6143 0.3148
H -1.8579 -1.7131 -1.6408
C 0.7547 0.5087 0.8841
N 2.0547 1.2220 -1.7602
H 1.0927 -1.4981 0.1475
H 3.5144 1.6591 -0.2121
C -0.6418 1.0157 1.1643
C -1.3129 -1.3856 -0.7553
C -2.2798 -0.6704 0.1735
N -0.2128 -0.5310 -1.2007
H 0.1233 -0.8655 -2.0940
H -2.4481 0.2934 2.0700
H 1.1551 0.0391 1.7898
C -1.6499 -0.1001 1.4398
H 1.0779 1.5007 -1.7881
H -0.9306 -2.2895 -0.2567

NC(=O)[C@@H](O)CC(=O)Cc1ccco1, C9H11NO4

Harmonic vibrations (cm^-1): 18, 22, 53, 58, 79, 90, 198, 237, 274, 306, 345, 355, 384, 435, 472, 498, 530, 602, 610, 640, 672, 702, 732, 750, 763, 809, 828, 849, 881, 900, 911, 936, 965, 1029, 1047, 1087, 1102, 1112, 1137, 1180, 1216, 1230, 1242, 1285, 1290, 1314, 1325, 1401, 1407, 1425, 1444, 1458, 1461, 1547, 1610, 1640, 1752, 1760, 3054, 3056, 3069, 3136, 3138, 3258, 3269, 3294, 3601, 3714, 3741
Zero-point energy: 518.8 kJ/mol
Entropy at 298.15 K (vibrations below 60 cm^-1 counted as 60): 488.5 J/(mol K)
Rotational constants (GHz): 1.638, 0.347, 0.339

25
C9H11NO4
H -0.9033 2.7218 0.3820
O 0.3346 1.8227 -0.9026
H 1.9713 3.4800 2.7438
O 0.0835 -2.5344 -0.5697
C -1.2027 -3.1675 -2.2802
C -0.7764 -3.4818 -1.0345
C 0.2043 -1.5930 -1.5489
H 1.9047 -0.7220 -0.6262
H -1.8814 -3.7411 -2.8850
C -0.4841 1.4386 1.7321
H 0.2841 3.7490 2.4026
O 1.8679 1.0548 2.0715
H -0.9689 1.0997 2.6491
C 1.0647 -0.4162 -1.2540
H 1.4491 0.0106 -2.1769
C 0.3234 0.6727 -0.5065
C -0.5628 -1.9306 -2.6164
H -1.4453 0.0026 0.4573
N 1.0572 3.1236 2.5363
H -0.6568 -1.3686 -3.5288
H 0.0391 -0.5848 1.2006
C -0.4292 0.2838 0.7443
C 0.9431 1.8477 2.1144
O -1.2453 2.5360 1.2671
H -0.9709 -4.3036 -0.3714

CS/C=C/C(=O)OCc1cccs1, C9H10O2S2

Harmonic vibrations (cm^-1): 21, 30, 34, 70, 101, 106, 144, 189, 207, 223, 240, 289, 359, 377, 471, 524, 571, 632, 696, 712, 715, 728, 744, 766, 847, 849, 862, 875, 923, 933, 969, 984, 1001, 1007, 1030, 1067, 1099, 1179, 1207, 1260, 1271, 1320, 1329, 1362, 1399, 1406, 1474, 1480, 1490, 1491, 1579, 1641, 1762, 3057, 3092, 3151, 3152, 3157, 3165, 3208, 3217, 3230, 3254
Zero-point energy: 453.0 kJ/mol
Entropy at 298.15 K (vibrations below 60 cm^-1 counted as 60): 498.9 J/(mol K)
Rotational constants (GHz): 1.485, 0.223, 0.218

23
C9H10O2S2
H 0.7809 -0.4127 -2.6705
H -4.2340 2.0965 -2.5708
S -2.8621 0.0861 -2.6598
H 0.0747 2.0498 -2.0145
H -0.5074 -1.5564 -3.1155
H -2.0986 3.5540 -2.1140
H 2.4154 -1.0419 5.5674
C 0.6228 -0.8480 -0.2181
C 0.5517 -1.5682 1.0608
C -3.2186 1.7486 -2.4872
O -0.1599 -1.4434 -1.1412
C 1.2498 -1.1023 2.1052
O 1.2845 0.1396 -0.4381
C -0.9207 1.6808 -2.2081
H 1.8465 -0.2065 1.9730
H -0.0710 -2.4490 1.1141
H 3.2969 -0.5995 4.0964
S 1.2758 -1.8407 3.6695
C -2.0911 2.4840 -2.2512
C -1.1810 0.3537 -2.4174
C 2.3137 -0.6627 4.5541
C -0.2116 -0.7776 -2.4187
H 1.8433 0.3160 4.5845